# Calculated bond dissociation enthalpy by substituent (gas phase, 298.15 K, ±0.6 kcal/mol)

substituent: molecule; product; bond dissociation enthalpy (kcal/mol)
vinyl: C=CCCCC#N; C=C[CH]CCC#N + [H]; 86.6
4-nitrophenyl: N#CCCCc1ccc([N+](=O)[O-])cc1; N#CCC[CH]c1ccc([N+](=O)[O-])cc1 + [H]; 89.1
ethynyl: C#CCCCC#N; C#C[CH]CCC#N + [H]; 89.7
dimethylamino: CN(C)CCCC#N; CN(C)[CH]CCC#N + [H]; 92.5
acetamido: CC(=O)NCCCC#N; CC(=O)N[CH]CCC#N + [H]; 93.5
methoxycarbonyl: COC(=O)CCCC#N; COC(=O)[CH]CCC#N + [H]; 95.5
carboxy: N#CCCCC(=O)O; N#CCC[CH]C(=O)O + [H]; 95.6
carbamoyl: N#CCCCC(N)=O; N#CCC[CH]C(N)=O + [H]; 95.6
carboxymethyl: N#CCCCCC(=O)O; N#CCC[CH]CC(=O)O + [H]; 99.5
cyanomethyl: N#CCCCCC#N; N#CC[CH]CCC#N + [H]; 100.5
methylsulfonyl: CS(=O)(=O)CCCC#N; CS(=O)(=O)[CH]CCC#N + [H]; 101.1
H: CCCC#N; [CH2]CCC#N + [H]; 101.9

methoxy: COCC(N)CCO; COCC([NH])CCO + [H]; 100.5
nitro: NC(CCO)C[N+](=O)[O-]; [NH]C(CCO)C[N+](=O)[O-] + [H]; 100.7
H: CC(N)CCO; CC([NH])CCO + [H]; 101.1
cyclopropyl: NC(CCO)CC1CC1; [NH]C(CCO)CC1CC1 + [H]; 101.7
chloro: NC(CCl)CCO; [NH]C(CCl)CCO + [H]; 101.8
ethynyl: C#CCC(N)CCO; C#CCC([NH])CCO + [H]; 101.9
hydroxy: NC(CO)CCO; [NH]C(CO)CCO + [H]; 102.3
bromo: NC(CBr)CCO; [NH]C(CBr)CCO + [H]; 102.8

tert-butyl: CC(=O)Oc1ccccc1C(C)(C)C; CC(=O)Oc1ccc[c]c1C(C)(C)C + [H]; 110.8
dimethylamino: CC(=O)Oc1ccccc1N(C)C; CC(=O)Oc1ccc[c]c1N(C)C + [H]; 112.4
aminomethyl: CC(=O)Oc1ccccc1CN; CC(=O)Oc1ccc[c]c1CN + [H]; 112.5
methyl: CC(=O)Oc1ccccc1C; CC(=O)Oc1ccc[c]c1C + [H]; 112.8
H: phenyl acetate (CC(=O)Oc1ccccc1); CC(=O)Oc1c[c]ccc1 + [H]; 112.9
hydroxymethyl: CC(=O)Oc1ccccc1CO; CC(=O)Oc1ccc[c]c1CO + [H]; 113.3
formyl: CC(=O)Oc1ccccc1C=O; CC(=O)Oc1ccc[c]c1C=O + [H]; 113.4
bromo: CC(=O)Oc1ccccc1Br; CC(=O)Oc1ccc[c]c1Br + [H]; 114.0
methylsulfonyl: CC(=O)Oc1ccccc1S(C)(=O)=O; CC(=O)Oc1ccc[c]c1S(C)(=O)=O + [H]; 114.1
trifluoromethyl: CC(=O)Oc1ccccc1C(F)(F)F; CC(=O)Oc1ccc[c]c1C(F)(F)F + [H]; 114.3
chloro: CC(=O)Oc1ccccc1Cl; CC(=O)Oc1ccc[c]c1Cl + [H]; 114.5
nitro: CC(=O)Oc1ccccc1[N+](=O)[O-]; CC(=O)Oc1ccc[c]c1[N+](=O)[O-] + [H]; 115.1